Geometry and vibrations, computed (gas phase, Å, at the energy minimum):

**C=CCC/C(=N/C)C(F)(F)F, C7H10F3N**

21
C7H10F3N
H 2.9302 -2.0460 -0.5293
H 0.6897 1.7690 -0.0728
C 2.4720 -1.7702 0.4181
F -1.5420 -1.8736 1.7032
C -0.7449 0.2126 0.2377
H -2.4095 3.5635 -2.1115
H -1.1496 0.5884 1.1816
C -0.2568 -2.0327 1.3787
C 0.2658 -0.8581 0.5462
N 1.4600 -0.7674 0.1386
H 0.1836 0.9767 -1.5460
F 0.4226 -2.1651 2.5237
H 3.2440 -1.2958 1.0218
H -1.2994 2.3232 -2.9142
F -0.1612 -3.1913 0.7164
C -1.6642 2.7886 -2.0078
H -1.5944 2.9119 0.0742
H 2.1291 -2.6697 0.9240
C -1.2041 2.4223 -0.8129
C -0.1776 1.3567 -0.5907
H -1.5932 -0.2430 -0.2790

Frequencies (harmonic, cm-1): 22, 58, 64, 104, 124, 147, 211, 246, 274, 286, 299, 360, 440, 484, 503, 583, 636, 640, 704, 778, 794, 937, 945, 987, 1011, 1024, 1084, 1102, 1112, 1146, 1180, 1191, 1230, 1233, 1272, 1316, 1327, 1337, 1412, 1448, 1462, 1471, 1491, 1497, 1521, 1696, 1740, 3032, 3051, 3053, 3067, 3103, 3123, 3136, 3139, 3147, 3237
Zero-point energy: 431 kJ/mol
Entropy at 298.15 K (vibrations below 60 cm^-1 counted as 60): 456.5 J/(mol K)
Rotational constants (GHz): 1.876, 0.566, 0.483

**C=CCC/C(=N\C)N(C)C, C8H16N2**

26
C8H16N2
H -0.8582 -1.3298 1.1759
C 1.6396 1.6567 1.1867
H -3.7061 -0.3174 -1.9469
H 0.3136 -3.0578 0.3432
H 0.6180 -3.2002 -1.3833
C -0.4550 -0.3240 1.0944
C 2.5281 0.8384 -0.9166
H -0.8172 -2.3478 -0.8184
H 3.3567 0.2338 -0.5332
H 2.0724 2.6072 0.8832
H -1.3887 0.2761 -1.5253
C 0.7067 -0.3399 0.1263
H -0.1098 -0.0431 2.0896
H 0.7139 1.8696 1.7128
H 2.3349 1.1723 1.8832
N 1.0379 -1.3181 -0.6288
H -1.1778 1.6491 0.6094
H 2.8678 1.8615 -1.0654
H 2.2197 0.4091 -1.8634
H -2.3807 0.6120 1.3721
C 0.2401 -2.5328 -0.6128
C -3.3720 -0.0598 -0.9523
N 1.4004 0.8600 -0.0032
C -1.5705 0.6305 0.6418
H -4.1091 -0.0765 -0.1597
C -2.1046 0.2709 -0.7095

Frequencies (harmonic, cm-1): 47, 65, 104, 108, 134, 160, 174, 199, 225, 258, 305, 334, 400, 432, 438, 514, 561, 636, 703, 722, 848, 904, 935, 946, 1017, 1023, 1038, 1079, 1082, 1109, 1125, 1137, 1156, 1174, 1179, 1248, 1261, 1298, 1321, 1356, 1359, 1410, 1442, 1444, 1460, 1477, 1484, 1489, 1491, 1505, 1508, 1518, 1529, 1534, 1689, 1694, 2983, 3004, 3005, 3038, 3066, 3067, 3086, 3096, 3100, 3115, 3129, 3139, 3146, 3149, 3161, 3234
Zero-point energy: 612 kJ/mol
Entropy at 298.15 K (vibrations below 60 cm^-1 counted as 60): 455.0 J/(mol K)
Rotational constants (GHz): 1.700, 0.923, 0.737

**C=CCC/C(=N/C)NC(C)=O, C8H14N2O**

25
C8H14N2O
N 1.2468 -1.2342 1.2120
H 0.3344 -2.6430 -0.5275
H 0.0552 3.2045 -0.4682
H 1.0883 0.3550 2.6007
H -1.7632 -2.1215 -1.6680
H 2.2029 -0.9356 3.0303
H -1.9243 -2.3242 0.8970
H 0.6984 3.3004 -2.1208
C -2.0400 -1.4120 0.3208
H 0.6217 -1.5099 -1.8635
C 0.8166 -0.7349 0.1206
C 0.6901 1.3365 -1.3149
N 0.8613 0.6486 -0.1289
H -3.2397 -0.4885 1.7903
C -1.3462 -1.3613 -1.0041
H 2.6679 0.2336 1.7951
O 0.4589 0.8107 -2.3808
C 0.1612 -1.6304 -0.8862
H 1.1226 1.2160 0.6590
C 1.8303 -0.3445 2.1996
H -2.8835 0.5163 0.2798
C -2.7561 -0.4092 0.8273
H 1.7950 3.0908 -0.7409
C 0.8188 2.8326 -1.1504
H -1.5176 -0.3958 -1.4784

Frequencies (harmonic, cm-1): 18, 42, 60, 61, 101, 119, 170, 198, 201, 248, 295, 359, 376, 434, 442, 542, 563, 617, 641, 652, 696, 799, 861, 929, 954, 958, 987, 1016, 1020, 1031, 1060, 1063, 1098, 1125, 1178, 1238, 1241, 1262, 1308, 1325, 1354, 1391, 1399, 1432, 1458, 1471, 1476, 1492, 1494, 1497, 1524, 1541, 1693, 1716, 1785, 2983, 3042, 3042, 3050, 3080, 3104, 3122, 3134, 3137, 3141, 3150, 3177, 3231, 3628
Zero-point energy: 562 kJ/mol
Entropy at 298.15 K (vibrations below 60 cm^-1 counted as 60): 476.6 J/(mol K)
Rotational constants (GHz): 1.148, 0.898, 0.684

**C=CCC/C(=N\C)Oc1ccccc1, C12H15NO**

29
C12H15NO
H 4.0109 2.7537 -0.9521
H 0.7712 -0.9706 -1.2707
H -1.2858 0.8247 2.6668
H 0.2474 -2.9250 0.6152
H -3.1178 0.1374 -0.6415
O 0.5403 0.5311 0.8884
H -2.7841 1.4453 -1.7738
H 2.5155 -0.6862 -3.0181
H -0.2334 -1.3954 2.4106
N -1.2004 1.0300 -0.5037
C 1.4355 0.7266 -0.1529
C 2.3305 1.7773 -0.0491
H 2.2590 2.4511 0.7922
C 3.3066 1.9376 -1.0285
C -1.2920 -1.2777 2.1827
H -2.7302 -2.2428 0.8132
H -2.6375 0.3360 1.6492
C 1.4907 -0.1671 -1.2138
C -2.6305 1.1082 -0.7528
C -1.5742 0.1895 1.8282
C -0.7988 0.6259 0.6197
H -1.1328 -3.5912 -0.4204
C -0.8099 -2.9460 0.3838
H -1.8556 -1.5240 3.0846
C -1.6765 -2.2050 1.0727
H 4.1334 1.1797 -2.8579
C 2.4655 0.0035 -2.1873
H -3.1226 1.8194 -0.0865
C 3.3756 1.0539 -2.0981

Frequencies (harmonic, cm-1): 23, 33, 43, 58, 81, 89, 112, 187, 234, 254, 305, 325, 374, 416, 419, 428, 497, 562, 619, 627, 659, 674, 702, 750, 813, 839, 842, 869, 922, 941, 959, 979, 980, 999, 1019, 1021, 1039, 1044, 1080, 1093, 1113, 1126, 1168, 1171, 1182, 1224, 1244, 1252, 1291, 1321, 1323, 1347, 1358, 1376, 1442, 1458, 1480, 1489, 1494, 1503, 1525, 1530, 1644, 1647, 1694, 1753, 3016, 3044, 3062, 3080, 3101, 3122, 3129, 3136, 3144, 3183, 3191, 3203, 3210, 3214, 3235
Zero-point energy: 641 kJ/mol
Entropy at 298.15 K (vibrations below 60 cm^-1 counted as 60): 501.9 J/(mol K)
Rotational constants (GHz): 1.162, 0.428, 0.395

**C=CCC/C(=N\C)P(C)C, C8H16NP**

26
C8H16NP
C 0.4268 -0.5307 0.1324
H -0.0951 -2.3696 2.3325
P -0.3907 -2.1608 -0.1040
H 1.7500 -3.0762 0.6420
H 2.8350 1.0339 -0.8464
C 2.3711 0.8271 0.1184
C -0.5335 0.6277 0.3028
C -0.9282 -2.4533 1.6344
C -1.5204 3.7171 -1.1601
H -1.4846 0.2534 0.6874
C 1.0555 -3.2724 -0.1731
C -1.7833 2.4357 -0.9087
H -2.2743 4.4823 -1.0443
H 0.1520 1.7211 -1.4333
H -0.5405 4.0296 -1.4978
H -1.3501 -3.4554 1.7015
H 0.6984 -4.3009 -0.1242
H 1.5791 -3.1292 -1.1155
H -2.7759 2.1538 -0.5720
N 1.6965 -0.4570 0.0322
H -1.1487 0.5817 -1.7499
C -0.7866 1.3288 -1.0391
H 3.1752 0.7411 0.8476
H -1.7073 -1.7470 1.9160
H -0.1572 1.3460 1.0318
H 1.7370 1.6731 0.3896

Frequencies (harmonic, cm-1): 42, 48, 65, 90, 114, 147, 167, 180, 190, 205, 243, 273, 293, 350, 379, 430, 435, 599, 654, 686, 720, 740, 802, 830, 882, 915, 936, 938, 955, 970, 1015, 1028, 1040, 1089, 1119, 1135, 1193, 1233, 1281, 1311, 1315, 1328, 1329, 1367, 1432, 1456, 1459, 1462, 1477, 1478, 1483, 1490, 1506, 1519, 1673, 1694, 3023, 3031, 3032, 3040, 3044, 3078, 3094, 3100, 3110, 3120, 3129, 3130, 3138, 3144, 3146, 3234
Zero-point energy: 591 kJ/mol
Entropy at 298.15 K (vibrations below 60 cm^-1 counted as 60): 486.0 J/(mol K)
Rotational constants (GHz): 1.752, 0.591, 0.494

**C=CCC/C(C=O)=N/C, C7H11NO**

20
C7H11NO
C -2.8069 -0.4159 -0.0217
H 1.0541 0.5757 2.1891
H -3.0083 -0.7210 -1.0483
C 1.4959 0.0418 1.3539
O 0.4580 -0.5391 -2.4446
H -1.0985 -1.4868 -1.6059
C 1.7700 -1.2559 1.4824
H 2.4389 1.6333 0.2973
H -3.7065 0.0422 0.3788
C 0.4330 1.4650 -0.4296
H 2.2033 -1.8182 0.6649
C 1.7273 0.8285 0.1020
H -2.5947 -1.3033 0.5763
H 2.1658 0.1862 -0.6608
C -0.6699 0.4611 -0.6057
N -1.7155 0.5403 0.1218
H 0.6434 1.9413 -1.3879
H 0.0674 2.2204 0.2637
H 1.5786 -1.7848 2.4050
C -0.4353 -0.6106 -1.6308

Frequencies (harmonic, cm-1): 13, 33, 63, 95, 114, 186, 242, 278, 320, 347, 429, 487, 542, 595, 659, 767, 851, 927, 938, 958, 1004, 1015, 1025, 1051, 1102, 1111, 1167, 1233, 1244, 1295, 1324, 1351, 1380, 1408, 1437, 1458, 1473, 1491, 1499, 1533, 1692, 1694, 1744, 2990, 3034, 3042, 3059, 3099, 3105, 3121, 3133, 3138, 3148, 3233
Zero-point energy: 441 kJ/mol
Entropy at 298.15 K (vibrations below 60 cm^-1 counted as 60): 428.0 J/(mol K)
Rotational constants (GHz): 1.937, 1.209, 1.027